## Proton affinities, calculated (gas phase, 298.15 K, from a machine-learned potential, ±0.02 eV)

### CC(C)(C)CNC(=O)OCO

ion formed,atom,proton affinity (eV)
CC(C)(C)CNC(=[OH+])OCO,O,9.107
CC(C)(C)CNC(=O)[OH+]CO,O,7.919

### CC(C)(C)CNC(=O)OC[N+](=O)[O-]

ion formed,atom,proton affinity (eV)
CC(C)(C)CNC(=[OH+])OC[N+](=O)[O-],O,8.735

### CC(C)(C)CNC(=O)OCc1ccccc1

ion formed,atom,proton affinity (eV)
CC(C)(C)CNC(=[OH+])OCc1ccccc1,O,9.339
CC(C)(C)CNC(=O)[OH+]Cc1ccccc1,O,8.210

### CC(C)(C)COC(=O)NCBr

ion formed,atom,proton affinity (eV)
CC(C)(C)COC(=[OH+])NCBr,O,8.847
CC(C)(C)C[OH+]C(=O)NCBr,O,7.780

### CC(C)(C)COC(=O)NCC(=O)O

ion formed,atom,proton affinity (eV)
CC(C)(C)COC(=[OH+])NCC(=O)O,O,9.244
CC(C)(C)C[OH+]C(=O)NCC(=O)O,O,8.029

### CC(C)(C)COC(=O)NCC(F)(F)F

ion formed,atom,proton affinity (eV)
CC(C)(C)COC(=[OH+])NCC(F)(F)F,O,8.813
CC(C)(C)C[OH+]C(=O)NCC(F)(F)F,O,7.791

### CC(C)(C)COC(=O)NCCN

ion formed,atom,proton affinity (eV)
CC(C)(C)COC(=O)NCC[NH3+],N,10.082

### CC(C)(C)COC(=O)NCCO

ion formed,atom,proton affinity (eV)
CC(C)(C)COC(=[OH+])NCCO,O,9.543
CC(C)(C)C[OH+]C(=O)NCCO,O,8.694

### CC(C)(C)COC(=O)NCCc1ccccc1

ion formed,atom,proton affinity (eV)
CC(C)(C)COC(=[OH+])NCCc1ccccc1,O,9.347
CC(C)(C)C[OH+]C(=O)NCCc1ccccc1,O,8.355

### CC(C)(C)COC(=O)NCF

ion formed,atom,proton affinity (eV)
CC(C)(C)COC(=[OH+])NCF,O,8.782
CC(C)(C)C[OH+]C(=O)NCF,O,7.931

### CC(C)(C)COC(=O)NCO

ion formed,atom,proton affinity (eV)
CC(C)(C)COC(=[OH+])NCO,O,9.070
CC(C)(C)C[OH+]C(=O)NCO,O,8.235

### CC(C)(C)COC(=O)NCS(C)(=O)=O

ion formed,atom,proton affinity (eV)
CC(C)(C)COC(=[OH+])NCS(C)(=O)=O,O,9.115